**Calculated deprotonation enthalpies (isolated molecules, 298.15 K, ±0.5 kcal/mol)**

C#CCC(N)CN

ion formed: atom | deprotonation enthalpy (kcal/mol)
- [C-]#CCC(N)CN: C | 374.8
- C#CCC([NH-])CN: N | 384.2
- C#CCC(N)C[NH-]: N | 388.0

CC(=O)Nc1cnccc1S(C)(=O)=O

- CC(=O)[N-]c1cnccc1S(C)(=O)=O: N | 334.5
- [CH2-]S(=O)(=O)c1ccncc1NC(C)=O: C | 347.9
- [CH2-]C(=O)Nc1cnccc1S(C)(=O)=O: C | 355.4

C=Cc1nccc(CN)n1

- C=Cc1nccc(C[NH-])n1: N | 382.7

CN(C)CC=CC(=O)CCc1ccccc1

- CN(C)CC=CC(=O)[CH-]Cc1ccccc1: C | 358.8